Enthalpies of isomers, calculated (gas phase, 298.15 K):

C7H7FO2 (±0.5 kcal/mol)

isomer,enthalpy above the lowest of these (kcal/mol)
OOCc1ccc(F)cc1,48.7
CC#C/C=C/C(=O)OCF,26.2
O/C(=C\c1ccco1)CF,8.8
CC(=O)c1ccc(CF)o1,0.0

C3H5NO4S (±0.4 kcal/mol)

isomer,enthalpy above the lowest of these (kcal/mol)
C[S@](=O)[C@H]1O[C@@H]1[N+](=O)[O-],143.4
CS(=O)(=O)/C=C/ON=O,113.2
O=C(O)CSC[N+](=O)[O-],82.8
N#CCCOS(=O)(=O)O,38.0
O=C(O)N[C@H](S)C(=O)O,0.0

C11H14BrF (±0.6 kcal/mol)

isomer,enthalpy above the lowest of these (kcal/mol)
Cc1ccc([C@H](Br)CCCF)cc1,1.9
Cc1ccc(CC[C@H](Br)CF)cc1,1.1
CC(C)[C@H](Br)Cc1ccc(F)cc1,0.0

C15H24N4O5 (±0.3 kcal/mol)

isomer,enthalpy above the lowest of these (kcal/mol)
NCc1ncc(C[C@H](O)NOC(=O)[C@@H]2CCCNC[C@H]3CO[C@H]32)o1,4.5
NCc1ncc(C[C@H](O)NOC(=O)[C@@H]2CCCNC[C@H]3CO[C@@H]32)o1,1.3
NCc1ncc(C[C@H](O)NOC(=O)[C@H]2CCCNC[C@@H]3CO[C@@H]32)o1,1.1
NCc1ncc(C[C@H](O)NOC(=O)[C@H]2CCCNC[C@@H]3CO[C@H]32)o1,0.0

C8H9FS (±0.5 kcal/mol)

isomer,enthalpy above the lowest of these (kcal/mol)
CS[C@H](F)c1ccccc1,1.4
CSc1ccc(C)cc1F,0.0

C6H10N2O (±0.19 kcal/mol)

isomer,enthalpy above the lowest of these (kcal/mol)
N#C[C@H]1CO[C@@H](CN)C1,1.0
N#C[C@H]1CO[C@H](CN)C1,0.0